Molecules in contact, calculated (gas phase, best geometry found, against the relaxed molecules far apart, ±0.4 kJ/mol)

| pair | energy gained on contact (kJ/mol) |
| --- | --- |
| C=C=COC with C=C | 10 |
| NC=O with CP | 23 |
| SC1=CC1 with CNC | 25 |

17
C=C=COC and C=C, energy gained on contact 10 kJ/mol
C 2.533 -0.229 0.424
C 1.364 -0.345 1.002
C 0.201 -0.513 1.587
O -0.802 0.405 1.670
C -0.502 1.650 1.059
H 2.676 -0.492 -0.617
H 3.397 0.134 0.966
H -0.062 -1.442 2.071
H -1.373 2.279 1.205
H 0.373 2.103 1.528
H -0.309 1.518 -0.007
C -0.664 -0.934 -2.121
C -1.834 -0.755 -1.510
H 0.259 -0.959 -1.560
H -0.600 -1.062 -3.192
H -2.760 -0.733 -2.067
H -1.896 -0.626 -0.438

13
NC=O and CP, energy gained on contact 23 kJ/mol
N 1.273 1.767 0.728
C 0.089 2.269 0.322
O -0.834 1.604 -0.103
H 1.406 0.767 0.725
H 1.978 2.370 1.106
H 0.032 3.364 0.407
C -0.748 -1.573 -1.153
P 0.181 -1.556 0.435
H -0.076 -1.880 -1.952
H -1.607 -2.237 -1.134
H -1.074 -0.554 -1.345
H -0.905 -1.392 1.318
H 0.285 -2.949 0.647

18
SC1=CC1 and CNC, energy gained on contact 25 kJ/mol
S -1.290 1.041 1.798
C -2.072 0.688 0.318
C -2.107 0.286 -0.918
C -3.424 0.726 -0.333
H -0.046 0.722 1.351
H -1.608 -0.086 -1.793
H -4.162 -0.019 -0.052
H -3.842 1.689 -0.616
C 1.052 -1.415 0.030
N 1.351 0.011 0.067
C 2.780 0.266 0.169
H -0.021 -1.561 -0.074
H 1.366 -1.866 0.971
H 1.565 -1.940 -0.784
H 0.990 0.448 -0.771
H 2.967 1.337 0.132
H 3.361 -0.221 -0.623
H 3.140 -0.108 1.127